# Proton affinities, computed (gas phase, 298.15 K, ±0.5 kcal/mol)

## CC(=O)C1C=C(c2ccc(C)cc2)C1

{"ion_formed": "CC(=[OH+])C1C=C(c2ccc(C)cc2)C1", "atom": "O", "proton_affinity_kcal_per_mol": 208.9}

## C=CCC(CO)OC(F)(F)F

{"ion_formed": "C=CCC(C[OH2+])OC(F)(F)F", "atom": "O", "proton_affinity_kcal_per_mol": 189.3}
{"ion_formed": "C=CCC(CO)[OH+]C(F)(F)F", "atom": "O", "proton_affinity_kcal_per_mol": 179.7}

## COC(=S)CC(C)(C)C

{"ion_formed": "COC(=[SH+])CC(C)(C)C", "atom": "S", "proton_affinity_kcal_per_mol": 207.3}
{"ion_formed": "C[OH+]C(=S)CC(C)(C)C", "atom": "O", "proton_affinity_kcal_per_mol": 181.1}

## CC(=O)OC(Cl)CCC(N)=O

{"ion_formed": "CC(=O)OC(Cl)CCC(N)=[OH+]", "atom": "O", "proton_affinity_kcal_per_mol": 217.2}

## ClC1CNCOC1

{"ion_formed": "ClC1C[NH2+]COC1", "atom": "N", "proton_affinity_kcal_per_mol": 214.7}

## Nc1ccc(C(C[SiH3])N=O)cc1

{"ion_formed": "[NH3+]c1ccc(C(C[SiH3])N=O)cc1", "atom": "N", "proton_affinity_kcal_per_mol": 208.2}

## N#CC1CCCC(c2ccccc2)O1

{"ion_formed": "N#CC1CCCC(c2ccccc2)[OH+]1", "atom": "O", "proton_affinity_kcal_per_mol": 191.5}
{"ion_formed": "[NH+]#CC1CCCC(c2ccccc2)O1", "atom": "N", "proton_affinity_kcal_per_mol": 190.6}